Electron affinities of radicals, computed (gas phase, 298.15 K, ±0.6 kcal/mol)

radical: anion, electron affinity (kcal/mol)
Cc1ccc([CH]C(=O)OC(=O)C[N+](=O)[O-])cc1: Cc1ccc([CH-]C(=O)OC(=O)C[N+](=O)[O-])cc1, 71.6